Vibrations (computed, gas phase, harmonic)

C[C@H](O[C@@]12CCCCC[C@@H]1CCC2)S(C)(=O)=O, C13H24O3S

Frequencies (harmonic, cm-1): 34, 49, 60, 82, 142, 158, 167, 181, 202, 217, 228, 237, 263, 289, 295, 320, 332, 349, 362, 403, 426, 437, 455, 484, 507, 525, 546, 588, 607, 664, 709, 779, 803, 831, 856, 859, 868, 882, 916, 936, 966, 968, 973, 979, 989, 1002, 1026, 1034, 1054, 1063, 1088, 1122, 1129, 1135, 1142, 1145, 1165, 1188, 1193, 1220, 1233, 1236, 1258, 1277, 1300, 1302, 1313, 1328, 1335, 1344, 1345, 1352, 1357, 1361, 1375, 1385, 1391, 1398, 1403, 1407, 1411, 1456, 1466, 1485, 1488, 1492, 1494, 1496, 1501, 1504, 1505, 1508, 1520, 3010, 3013, 3015, 3024, 3030, 3035, 3040, 3048, 3048, 3054, 3060, 3062, 3065, 3066, 3066, 3072, 3097, 3106, 3107, 3117, 3132, 3159, 3170, 3184
Zero-point energy: 9.884 eV
Entropy at 298.15 K (vibrations below 60 cm^-1 counted as 60): 549.1 J/(mol K)
Rotational constants (GHz): 0.695, 0.318, 0.264

OCCC[SiH3], C3H10OSi

Frequencies (harmonic, cm-1): 68, 122, 158, 181, 240, 292, 476, 520, 606, 744, 775, 899, 908, 950, 966, 970, 1023, 1083, 1099, 1156, 1214, 1264, 1289, 1340, 1389, 1453, 1461, 1485, 1526, 2237, 2244, 2248, 2999, 3026, 3032, 3046, 3074, 3094, 3865
Zero-point energy: 3.380 eV
Entropy at 298.15 K (vibrations below 60 cm^-1 counted as 60): 356.3 J/(mol K)
Rotational constants (GHz): 11.515, 1.505, 1.430